Calculated electron affinities of radicals (gas phase, 298.15 K, machine-learned potential, ±0.02 eV)

radical: anion | electron affinity (eV)
- CCC(C)[CH]C#N: CCC(C)[CH-]C#N | 1.441
- [CH2]C(=O)NC(C)CC: [CH2-]C(=O)NC(C)CC | 1.516
- CC[C](C)S(C)(=O)=O: CC[C-](C)S(C)(=O)=O | 1.742
- CCC(C)[CH]C(=O)O: CCC(C)[CH-]C(=O)O | 1.773
- CCC(C)[CH]C(C)=O: CCC(C)[CH-]C(C)=O | 1.787
- CCC(C)C[O]: CCC(C)C[O-] | 1.875
- CCC(C)CC[O]: CCC(C)CC[O-] | 1.876
- [CH2]C(=O)CC(C)CC: [CH2-]C(=O)CC(C)CC | 1.901
- CCC(C)[S]: CCC(C)[S-] | 2.100
- [CH2]S(=O)(=O)C(C)CC: [CH2-]S(=O)(=O)C(C)CC | 2.241
- CCC(C)[N]C(C)=O: CCC(C)[N-]C(C)=O | 2.690
- CCC(C)CC([O])=O: CCC(C)CC(=O)[O-] | 3.379